A distorted molecule, calculated positions (Å) and forces (eV/Å, ±0.009). Atoms in the order of the SMILES, hydrogens last

NC(=O)C#[N+][O-]:

Energy above the relaxed shape: 2.344 eV

N1: at (1.235, 0.354, -0.745); force (0.662, 3.141, -1.579)
C2: at (0.046, 0.697, -0.292); force (-3.825, -3.976, -1.948)
O3: at (-0.689, 1.311, -1.015); force (-1.172, 2.407, 0.837)
C4: at (-0.627, -0.473, 0.513); force (0.353, -0.442, 1.904)
N5: at (-1.248, -1.211, 1.243); force (9.157, 9.308, -7.808)
O6: at (-2.073, -1.753, 1.702); force (-8.584, -7.018, 5.914)
H7: at (1.637, -0.184, -0.061); force (2.927, -1.178, 1.138)
H8: at (1.550, 1.161, -1.383); force (0.482, -2.243, 1.543)